## Conformers, computed (gas phase, atoms numbered as in the SMILES, hydrogens last, from a machine-learned potential, ±0.1 kcal/mol)

### O=C(CO)SCB(O)O

conformer,shape,ΔE (kcal/mol)
1,O1-C2-C3-O4 114°; C2-C3-O4-H12 -66°; O1-C2-S5-C6 173°; C2-S5-C6-B7 -76°; S5-C6-B7-O8 171°,0.00
2,O1-C2-C3-O4 121°; C2-C3-O4-H12 -69°; O1-C2-S5-C6 174°; C2-S5-C6-B7 -64°; S5-C6-B7-O8 155°,2.00
3,O1-C2-C3-O4 111°; C2-C3-O4-H12 -64°; O1-C2-S5-C6 177°; C2-S5-C6-B7 172°; S5-C6-B7-O8 175°,4.64

16
O=C(CO)SCB(O)O conformer 1, 0.00 kcal/mol
O 1.65 1.93 -1.64
C 1.12 1.01 -1.07
C 0.02 0.19 -1.74
O 0.42 -1.15 -1.96
S 1.69 0.56 0.54
C 0.52 -0.71 1.11
B -0.88 -0.14 1.58
O -1.87 -1.04 1.83
O -1.13 1.19 1.72
H -0.23 0.70 -2.66
H -0.87 0.15 -1.10
H 1.13 -1.14 -2.60
H 1.02 -1.16 1.97
H 0.43 -1.49 0.37
H -2.67 -0.61 2.13
H -0.36 1.72 1.52

16
O=C(CO)SCB(O)O conformer 2, 2.00 kcal/mol
O 0.87 2.60 -1.27
C 0.42 1.55 -0.89
C -0.73 1.49 0.12
O -1.86 0.81 -0.38
S 1.07 0.05 -1.58
C 0.28 -1.29 -0.64
B 0.66 -1.32 0.90
O -0.16 -1.88 1.82
O 1.81 -0.79 1.37
H -0.95 2.52 0.39
H -0.41 0.96 1.02
H -2.25 1.35 -1.07
H -0.79 -1.28 -0.83
H 0.69 -2.19 -1.11
H -0.99 -2.20 1.45
H 2.33 -0.39 0.68

16
O=C(CO)SCB(O)O conformer 3, 4.64 kcal/mol
O -3.12 0.84 0.89
C -2.01 0.37 0.78
C -1.63 -0.95 1.44
O -1.44 -1.97 0.48
S -0.84 1.22 -0.23
C 0.68 0.25 -0.07
B 1.80 0.73 -1.07
O 3.02 0.12 -0.94
O 1.51 1.69 -1.99
H -2.44 -1.19 2.13
H -0.70 -0.85 1.99
H -2.27 -2.13 0.04
H 1.07 0.32 0.95
H 0.46 -0.80 -0.27
H 3.69 0.41 -1.56
H 2.22 1.94 -2.57

### O=C(CO)SCc1ccco1

conformer,shape,ΔE (kcal/mol)
1,O1-C2-C3-O4 -9°; C2-C3-O4-H14 10°; O1-C2-S5-C6 -5°; C2-S5-C6-C7 -81°; S5-C6-C7-C8 98°; hydrogen bond O4-H···O1 2.07 Å,0.00
2,O1-C2-C3-O4 0°; C2-C3-O4-H14 0°; O1-C2-S5-C6 1°; C2-S5-C6-C7 178°; S5-C6-C7-C8 107°; hydrogen bond O4-H···O1 2.05 Å,1.24

19
O=C(CO)SCc1ccco1 conformer 1, 0.00 kcal/mol
O -0.13 1.16 1.57
C -1.11 1.25 0.87
C -1.73 2.60 0.57
O -1.15 3.60 1.35
S -1.92 -0.11 0.10
C -0.76 -1.42 0.60
C 0.44 -1.49 -0.26
C 1.70 -1.00 -0.14
C 2.39 -1.36 -1.34
C 1.50 -2.03 -2.10
O 0.30 -2.12 -1.46
H -2.81 2.55 0.75
H -1.59 2.80 -0.50
H -0.39 3.20 1.78
H -1.33 -2.35 0.54
H -0.47 -1.22 1.63
H 2.08 -0.44 0.71
H 3.42 -1.14 -1.59
H 1.55 -2.50 -3.06

19
O=C(CO)SCc1ccco1 conformer 2, 1.24 kcal/mol
O -1.77 1.43 1.61
C -1.23 0.41 1.97
C -1.46 -0.15 3.36
O -2.35 0.65 4.08
S -0.13 -0.52 0.97
C -0.17 0.55 -0.51
C 0.73 0.00 -1.55
C 0.50 -0.63 -2.73
C 1.79 -0.91 -3.29
C 2.70 -0.42 -2.40
O 2.07 0.13 -1.33
H -0.49 -0.22 3.87
H -1.85 -1.17 3.26
H -2.59 1.38 3.49
H -1.19 0.58 -0.88
H 0.13 1.55 -0.20
H -0.46 -0.87 -3.15
H 2.01 -1.39 -4.22
H 3.77 -0.40 -2.38

### O=C(COC(F)(F)F)SC[C@@H]1CO1

conformer,shape,ΔE (kcal/mol)
1,O1-C2-C3-O4 11°; C2-C3-O4-C5 92°; C3-O4-C5-F6 -51°; O1-C2-S9-C10 5°; C2-S9-C10-C11 84°,0.00
2,O1-C2-C3-O4 10°; C2-C3-O4-C5 93°; C3-O4-C5-F6 68°; O1-C2-S9-C10 3°; C2-S9-C10-C11 78°,0.18
3,O1-C2-C3-O4 -6°; C2-C3-O4-C5 -93°; C3-O4-C5-F6 174°; O1-C2-S9-C10 -1°; C2-S9-C10-C11 -79°,0.44
4,O1-C2-C3-O4 -3°; C2-C3-O4-C5 -179°; C3-O4-C5-F6 -180°; O1-C2-S9-C10 1°; C2-S9-C10-C11 86°,0.44
5,O1-C2-C3-O4 5°; C2-C3-O4-C5 179°; C3-O4-C5-F6 -60°; O1-C2-S9-C10 0°; C2-S9-C10-C11 -79°,0.81

### O=C(COC(F)(F)F)SCCF

conformer,shape,ΔE (kcal/mol)
1,O1-C2-C3-O4 -174°; C2-C3-O4-C5 103°; C3-O4-C5-F6 -173°; O1-C2-S9-C10 0°; C2-S9-C10-C11 -81°,0.00
2,O1-C2-C3-O4 8°; C2-C3-O4-C5 93°; C3-O4-C5-F6 -52°; O1-C2-S9-C10 2°; C2-S9-C10-C11 79°,1.36
3,O1-C2-C3-O4 -1°; C2-C3-O4-C5 -177°; C3-O4-C5-F6 60°; O1-C2-S9-C10 0°; C2-S9-C10-C11 81°,1.80
4,O1-C2-C3-O4 -8°; C2-C3-O4-C5 177°; C3-O4-C5-F6 180°; O1-C2-S9-C10 -2°; C2-S9-C10-C11 83°,1.91

18
O=C(COC(F)(F)F)SCCF conformer 1, 0.00 kcal/mol
O -1.39 0.43 -1.08
C -0.73 -0.01 -0.17
C -1.40 -0.72 0.99
O -0.50 -1.04 2.04
C -0.57 -0.24 3.12
F 0.41 -0.56 3.94
F -1.73 -0.37 3.77
F -0.45 1.05 2.80
S 1.03 0.06 -0.09
C 1.30 0.92 -1.65
C 1.25 0.01 -2.85
F 2.30 -0.89 -2.79
H -1.80 -1.66 0.62
H -2.23 -0.10 1.34
H 0.54 1.70 -1.75
H 2.28 1.39 -1.57
H 1.36 0.59 -3.77
H 0.32 -0.55 -2.88

18
O=C(COC(F)(F)F)SCCF conformer 2, 1.36 kcal/mol
O -0.60 0.70 -0.64
C -0.00 -0.20 -0.11
C 0.13 -1.60 -0.69
O -0.37 -1.66 -2.02
C 0.56 -1.46 -2.97
F 1.27 -0.35 -2.78
F 1.44 -2.47 -3.03
F -0.06 -1.39 -4.13
S 0.78 -0.07 1.48
C 0.30 1.62 1.87
C -1.12 1.74 2.37
F -1.24 1.07 3.58
H -0.49 -2.27 -0.10
H 1.16 -1.93 -0.63
H 0.43 2.22 0.97
H 1.00 1.96 2.63
H -1.82 1.30 1.66
H -1.37 2.78 2.54

18
O=C(COC(F)(F)F)SCCF conformer 3, 1.80 kcal/mol
O 0.59 -1.15 0.28
C -0.21 -0.28 0.06
C -0.80 0.01 -1.31
O -0.21 -0.89 -2.23
C -0.60 -0.71 -3.50
F -0.29 0.51 -3.96
F -1.92 -0.85 -3.66
F 0.01 -1.60 -4.25
S -0.84 0.82 1.29
C 0.08 0.18 2.70
C 1.50 0.69 2.77
F 1.49 2.05 3.00
H -0.57 1.04 -1.58
H -1.88 -0.12 -1.27
H -0.47 0.48 3.59
H 0.08 -0.91 2.63
H 2.03 0.51 1.84
H 2.03 0.21 3.59

18
O=C(COC(F)(F)F)SCCF conformer 4, 1.91 kcal/mol
O -0.11 -0.07 -1.30
C 0.25 0.03 -0.16
C 0.86 -1.11 0.65
O 0.72 -2.30 -0.11
C 1.27 -3.38 0.46
F 1.08 -4.41 -0.33
F 0.74 -3.66 1.66
F 2.59 -3.24 0.65
S 0.19 1.53 0.78
C -0.48 2.62 -0.49
C -1.98 2.49 -0.57
F -2.45 3.39 -1.52
H 0.34 -1.19 1.60
H 1.91 -0.88 0.83
H -0.19 3.63 -0.21
H -0.01 2.36 -1.44
H -2.45 2.72 0.38
H -2.27 1.49 -0.89

### O=C(COC(F)(F)F)SC[N+](=O)[O-]

conformer,shape,ΔE (kcal/mol)
1,O1-C2-C3-O4 175°; C2-C3-O4-C5 162°; C3-O4-C5-F6 177°; O1-C2-S9-C10 0°; C2-S9-C10-N11 -81°,0.00
2,O1-C2-C3-O4 18°; C2-C3-O4-C5 90°; C3-O4-C5-F6 67°; O1-C2-S9-C10 8°; C2-S9-C10-N11 85°,1.40
3,O1-C2-C3-O4 11°; C2-C3-O4-C5 -100°; C3-O4-C5-F6 -68°; O1-C2-S9-C10 7°; C2-S9-C10-N11 84°,1.83
4,O1-C2-C3-O4 19°; C2-C3-O4-C5 -170°; C3-O4-C5-F6 -58°; O1-C2-S9-C10 10°; C2-S9-C10-N11 83°,1.91

17
O=C(COC(F)(F)F)SC[N+](=O)[O-] conformer 1, 0.00 kcal/mol
O -1.83 -0.01 -0.51
C -0.64 -0.04 -0.34
C 0.30 0.41 -1.43
O 1.64 0.37 -0.94
C 2.59 0.38 -1.88
F 3.76 0.40 -1.28
F 2.53 -0.69 -2.67
F 2.50 1.45 -2.68
S 0.14 -0.62 1.14
C -1.35 -1.02 2.01
N -2.03 0.17 2.65
O -2.97 -0.12 3.37
O -1.63 1.29 2.41
H 0.03 1.43 -1.73
H 0.18 -0.26 -2.28
H -2.10 -1.44 1.34
H -1.13 -1.71 2.82

17
O=C(COC(F)(F)F)SC[N+](=O)[O-] conformer 2, 1.40 kcal/mol
O -0.22 -0.45 1.12
C 0.11 -0.05 0.04
C 0.95 -0.84 -0.95
O 0.97 -2.22 -0.65
C -0.02 -2.93 -1.23
F 0.11 -2.98 -2.56
F 0.03 -4.16 -0.76
F -1.23 -2.42 -0.98
S -0.27 1.58 -0.58
C -0.95 2.25 0.91
N 0.09 2.81 1.86
O 1.23 2.41 1.78
O -0.34 3.61 2.67
H 1.98 -0.49 -0.85
H 0.62 -0.65 -1.97
H -1.63 3.07 0.69
H -1.45 1.46 1.47

17
O=C(COC(F)(F)F)SC[N+](=O)[O-] conformer 3, 1.83 kcal/mol
O 0.01 -1.26 0.11
C -0.34 -0.25 -0.44
C 0.43 0.47 -1.53
O 1.50 -0.32 -2.00
C 2.71 0.01 -1.50
F 3.12 1.20 -1.95
F 2.72 0.07 -0.17
F 3.58 -0.90 -1.90
S -1.88 0.60 -0.05
C -2.34 -0.39 1.35
N -1.70 0.05 2.64
O -0.68 0.72 2.60
O -2.26 -0.34 3.65
H 0.77 1.43 -1.13
H -0.23 0.66 -2.37
H -2.01 -1.42 1.20
H -3.41 -0.34 1.51

17
O=C(COC(F)(F)F)SC[N+](=O)[O-] conformer 4, 1.91 kcal/mol
O -0.53 -1.06 -0.79
C -0.39 -0.17 -0.00
C -0.04 1.26 -0.37
O -0.34 1.45 -1.74
C 0.11 2.60 -2.25
F -0.37 3.67 -1.60
F 1.44 2.70 -2.19
F -0.27 2.67 -3.51
S -0.53 -0.37 1.77
C -0.60 -2.14 1.79
N 0.76 -2.80 1.74
O 0.78 -3.96 2.13
O 1.71 -2.18 1.31
H 1.03 1.39 -0.17
H -0.60 1.95 0.26
H -1.07 -2.49 2.70
H -1.12 -2.50 0.91

### O=C(COC(F)(F)F)SC[SiH3]

conformer,shape,ΔE (kcal/mol)
1,O1-C2-C3-O4 -177°; C2-C3-O4-C5 107°; C3-O4-C5-F6 -55°; O1-C2-S9-C10 3°; C2-S9-C10-Si11 82°,0.00
2,O1-C2-C3-O4 176°; C2-C3-O4-C5 -106°; C3-O4-C5-F6 -67°; O1-C2-S9-C10 -1°; C2-S9-C10-Si11 170°,0.49
3,O1-C2-C3-O4 -20°; C2-C3-O4-C5 -89°; C3-O4-C5-F6 -67°; O1-C2-S9-C10 -6°; C2-S9-C10-Si11 -80°,1.50
4,O1-C2-C3-O4 -11°; C2-C3-O4-C5 -92°; C3-O4-C5-F6 174°; O1-C2-S9-C10 1°; C2-S9-C10-Si11 83°,1.62
5,O1-C2-C3-O4 -12°; C2-C3-O4-C5 -91°; C3-O4-C5-F6 -67°; O1-C2-S9-C10 -2°; C2-S9-C10-Si11 -180°,1.91

18
O=C(COC(F)(F)F)SC[SiH3] conformer 1, 0.00 kcal/mol
O -1.95 -0.14 0.30
C -0.82 -0.52 0.46
C -0.27 -0.71 1.87
O 1.10 -1.10 1.87
C 1.96 -0.15 2.26
F 1.84 0.97 1.54
F 1.79 0.20 3.54
F 3.18 -0.61 2.11
S 0.29 -0.94 -0.84
C -0.78 -0.52 -2.22
Si -0.73 1.33 -2.57
H -0.43 0.21 2.42
H -0.84 -1.51 2.34
H -0.40 -1.08 -3.07
H -1.79 -0.86 -2.00
H 0.61 1.67 -3.09
H -0.99 2.08 -1.33
H -1.75 1.67 -3.59

18
O=C(COC(F)(F)F)SC[SiH3] conformer 2, 0.49 kcal/mol
O 1.44 -1.59 0.60
C 1.11 -0.50 0.22
C 2.13 0.45 -0.39
O 1.53 1.66 -0.86
C 1.43 1.76 -2.20
F 2.62 1.84 -2.79
F 0.74 2.85 -2.47
F 0.81 0.71 -2.74
S -0.53 0.15 0.37
C -1.30 -1.27 1.15
Si -3.03 -0.83 1.75
H 2.84 0.72 0.38
H 2.65 -0.08 -1.18
H -0.68 -1.59 1.99
H -1.33 -2.09 0.44
H -3.65 -2.05 2.29
H -2.94 0.19 2.80
H -3.84 -0.32 0.63

18
O=C(COC(F)(F)F)SC[SiH3] conformer 3, 1.50 kcal/mol
O 0.22 -0.95 -0.65
C 0.13 -0.10 0.19
C 1.01 -0.04 1.43
O 1.60 -1.30 1.72
C 0.86 -2.10 2.51
F 0.76 -1.61 3.76
F 1.45 -3.27 2.58
F -0.38 -2.26 2.07
S -0.99 1.26 0.11
C -1.64 0.98 -1.55
Si -0.45 1.62 -2.86
H 1.83 0.64 1.23
H 0.44 0.34 2.29
H -2.59 1.50 -1.60
H -1.83 -0.09 -1.65
H -0.90 1.21 -4.20
H -0.42 3.09 -2.78
H 0.90 1.09 -2.60

18
O=C(COC(F)(F)F)SC[SiH3] conformer 4, 1.62 kcal/mol
O 0.41 1.29 -0.12
C 0.75 0.21 0.27
C 1.81 -0.64 -0.42
O 2.16 -0.12 -1.69
C 1.44 -0.62 -2.71
F 1.78 0.04 -3.80
F 1.69 -1.92 -2.92
F 0.13 -0.51 -2.53
S 0.15 -0.56 1.74
C -1.01 0.73 2.27
Si -2.65 0.56 1.36
H 2.72 -0.61 0.18
H 1.48 -1.68 -0.48
H -1.13 0.61 3.34
H -0.53 1.69 2.07
H -3.51 1.71 1.69
H -3.29 -0.68 1.82
H -2.41 0.49 -0.09